Geometry (calculated, isolated molecules, Å, at the energy minimum)

22
C9H8F3NO
C -2.3904 -0.9442 -1.6566
H 0.3440 -2.4775 0.4708
C -0.9671 -0.7801 0.2668
H -0.1287 -0.7608 2.2363
O 1.0508 1.4807 2.3718
H -0.5261 -3.5920 -1.5620
H 0.8420 0.5292 -0.8346
C -1.9697 -0.2422 -0.5335
H -1.2593 0.5379 1.9278
C 1.2341 1.0740 0.0092
N -1.8865 -2.1239 -2.0267
H -3.1703 -0.5413 -2.2895
F 2.0074 2.9090 -1.2167
H 1.7840 2.0821 2.2089
C -0.4601 -0.0521 1.4752
H -2.4194 0.7108 -0.2895
F 3.3975 1.3194 -0.8441
F 2.8370 2.6506 0.7556
C -0.4378 -2.0095 -0.1121
C 2.3580 1.9793 -0.3204
C -0.9253 -2.6345 -1.2536
C 0.6859 0.8852 1.2170

Structure: O/C(=C\C(F)(F)F)Cc1ccncc1